# Bond strengths, computed (gas phase, 298.15 K, some bonds left out, from a machine-learned potential, ±0.6 kcal/mol)

## C#CCNC(=O)NCCO

| bond | radicals formed | bond dissociation enthalpy (kcal/mol) |
| --- | --- | --- |
| C-H | [C]#CCNC(=O)NCCO + [H] | 133.2 |
| C-C | [C]#C + [CH2]NC(=O)NCCO | 116.1 |
| O-H | C#CCNC(=O)NCC[O] + [H] | 106.6 |
| N-H | C#CC[N]C(=O)NCCO + [H] | 103.4 |
| N-H | C#CCNC(=O)[N]CCO + [H] | 101.8 |
| C-O | C#CCNC(=O)NC[CH2] + [OH] | 96.6 |
| C-N | C#CC[NH] + O=[C]NCCO | 94.5 |
| C-N | C#CCN[C]=O + [NH]CCO | 94.3 |
| C-H | C#CCNC(=O)N[CH]CO + [H] | 93.6 |
| C-N | C#CCNC([NH])=O + [CH2]CO | 93.1 |
| C-H | C#CCNC(=O)NC[CH]O + [H] | 92.2 |
| C-C | C#CCNC(=O)N[CH2] + [CH2]O | 82.3 |
| C-H | C#C[CH]NC(=O)NCCO + [H] | 82.2 |
| C-N | C#C[CH2] + [NH]C(=O)NCCO | 77.8 |

## O=S(=O)(NC1CCCC2CCCOCC2N1)c1ccccc1

| bond | radicals formed | bond dissociation enthalpy (kcal/mol) |
| --- | --- | --- |
| C-H | O=S(=O)(NC1CCCC2CCCOCC2N1)c1[c]cccc1 + [H] | 115.5 |
| C-H | O=S(=O)(NC1CCCC2CCCOCC2N1)c1c[c]ccc1 + [H] | 114.5 |
| C-H | O=S(=O)(NC1CCCC2CCCOCC2N1)c1cc[c]cc1 + [H] | 113.8 |
| N-H | O=S(=O)([N]C1CCCC2CCCOCC2N1)c1ccccc1 + [H] | 102.6 |
| C-H | O=S(=O)(NC1[CH]CCC2CCCOCC2N1)c1ccccc1 + [H] | 98.9 |
| C-H | O=S(=O)(NC1CC[CH]C2CCCOCC2N1)c1ccccc1 + [H] | 98.5 |
| C-H | O=S(=O)(NC1CCCC2[CH]CCOCC2N1)c1ccccc1 + [H] | 97.5 |
| C-H | O=S(=O)(NC1CCCC2C[CH]COCC2N1)c1ccccc1 + [H] | 97.4 |
| C-H | O=S(=O)(NC1CCCC2CC[CH]OCC2N1)c1ccccc1 + [H] | 96.9 |
| C-H | O=S(=O)(NC1C[CH]CC2CCCOCC2N1)c1ccccc1 + [H] | 96.0 |
| N-H | O=S(=O)(NC1CCCC2CCCOCC2[N]1)c1ccccc1 + [H] | 95.3 |
| C-H | O=S(=O)(NC1CCC[C]2CCCOCC2N1)c1ccccc1 + [H] | 94.8 |
| C-H | O=S(=O)(NC1CCCC2CCCO[CH]C2N1)c1ccccc1 + [H] | 94.7 |
| C-H | O=S(=O)(N[C]1CCCC2CCCOCC2N1)c1ccccc1 + [H] | 89.7 |
| C-H | O=S(=O)(NC1CCCC2CCCOC[C]2N1)c1ccccc1 + [H] | 88.2 |
| C-N | [NH]S(=O)(=O)c1ccccc1 + [CH]1CCCC2CCCOCC2N1 | 87.2 |
| C-S | O=[S](=O)NC1CCCC2CCCOCC2N1 + [c]1ccccc1 | 86.4 |
| N-S | O=[S](=O)c1ccccc1 + [NH]C1CCCC2CCCOCC2N1 | 77.7 |

## OCCC(Cl)CO

| bond | radicals formed | bond dissociation enthalpy (kcal/mol) |
| --- | --- | --- |
| O-H | [O]CC(Cl)CCO + [H] | 107.9 |
| O-H | [O]CCC(Cl)CO + [H] | 105.7 |
| C-H | OC[CH]C(Cl)CO + [H] | 99.8 |
| C-H | OCC[C](Cl)CO + [H] | 96.6 |
| C-H | O[CH]C(Cl)CCO + [H] | 95.7 |
| C-O | [CH2]C(Cl)CCO + [OH] | 95.6 |
| C-O | [OH] + [CH2]CC(Cl)CO | 95.5 |
| C-H | O[CH]CC(Cl)CO + [H] | 93.6 |
| C-C | [CH2]CO + OC[CH]Cl | 91.4 |
| C-C | OCC[CH]Cl + [CH2]O | 87.6 |
| C-C | [CH2]O + [CH2]C(Cl)CO | 87.4 |
| C-Cl | OC[CH]CCO + [Cl] | 85.8 |

## COC=C[Si](C)(C)C

| bond | radicals formed | bond dissociation enthalpy (kcal/mol) |
| --- | --- | --- |
| C-H | CO[C]=C[Si](C)(C)C + [H] | 106.7 |
| C-Si | [CH]=COC + C[Si](C)C | 104.3 |
| C-H | COC=[C][Si](C)(C)C + [H] | 103.5 |
| C-H | [CH2][Si](C)(C)C=COC + [H] | 101.3 |
| C-O | C[O] + [CH]=C[Si](C)(C)C | 98.8 |
| C-H | [CH2]OC=C[Si](C)(C)C + [H] | 97.1 |
| C-Si | COC=C[Si](C)C + [CH3] | 90.2 |
| C-O | [CH3] + C[Si](C)(C)C=C[O] | 62.5 |

## C=CC(O)C(=O)OCCc1ccccc1

| bond | radicals formed | bond dissociation enthalpy (kcal/mol) |
| --- | --- | --- |
| C-H | C=CC(O)C(=O)OCCc1cc[c]cc1 + [H] | 113.0 |
| C-H | C=CC(O)C(=O)OCCc1[c]cccc1 + [H] | 112.7 |
| C-H | C=CC(O)C(=O)OCCc1c[c]ccc1 + [H] | 112.7 |
| C-H | [CH]=CC(O)C(=O)OCCc1ccccc1 + [H] | 111.2 |
| O-H | C=CC([O])C(=O)OCCc1ccccc1 + [H] | 111.2 |
| C-H | C=[C]C(O)C(=O)OCCc1ccccc1 + [H] | 110.5 |
| C-C | [CH2]COC(=O)C(O)C=C + [c]1ccccc1 | 104.0 |
| C-H | C=CC(O)C(=O)O[CH]Cc1ccccc1 + [H] | 99.1 |
| C-O | C=CC(O)C([O])=O + [CH2]Cc1ccccc1 | 93.7 |
| C-H | C=CC(O)C(=O)OC[CH]c1ccccc1 + [H] | 89.3 |
| C-C | [CH]=C + O=C([CH]O)OCCc1ccccc1 | 85.8 |
| C-C | [CH2]OC(=O)C(O)C=C + [CH2]c1ccccc1 | 78.7 |
| C-O | C=C[CH]C(=O)OCCc1ccccc1 + [OH] | 77.2 |
| C-C | C=C[CH]O + O=[C]OCCc1ccccc1 | 74.6 |
| C-H | C=C[C](O)C(=O)OCCc1ccccc1 + [H] | 73.0 |

## N#CC(O)CC(=O)CBr

| bond | radicals formed | bond dissociation enthalpy (kcal/mol) |
| --- | --- | --- |
| C-C | [C]#N + O=C(CBr)C[CH]O | 112.0 |
| O-H | N#CC([O])CC(=O)CBr + [H] | 109.7 |
| C-H | N#CC(O)[CH]C(=O)CBr + [H] | 95.7 |
| C-H | N#CC(O)CC(=O)[CH]Br + [H] | 90.7 |
| C-O | N#C[CH]CC(=O)CBr + [OH] | 86.4 |
| C-H | N#C[C](O)CC(=O)CBr + [H] | 86.3 |
| C-C | [CH2]C(O)C#N + O=[C]CBr | 85.7 |
| C-C | N#CC(O)C[C]=O + [CH2]Br | 83.3 |
| C-C | N#C[CH]O + [CH2]C(=O)CBr | 73.0 |
| C-Br | [CH2]C(=O)CC(O)C#N + [Br] | 61.9 |

## NC(=O)c1cccc(S(=O)(=O)NCBr)c1

| bond | radicals formed | bond dissociation enthalpy (kcal/mol) |
| --- | --- | --- |
| C-H | NC(=O)c1[c]ccc(S(=O)(=O)NCBr)c1 + [H] | 115.6 |
| C-H | NC(=O)c1cc[c]c(S(=O)(=O)NCBr)c1 + [H] | 114.5 |
| C-H | NC(=O)c1c[c]cc(S(=O)(=O)NCBr)c1 + [H] | 113.5 |
| C-H | NC(=O)c1[c]c(S(=O)(=O)NCBr)ccc1 + [H] | 112.1 |
| N-H | [NH]C(=O)c1cccc(S(=O)(=O)NCBr)c1 + [H] | 111.3 |
| N-H | NC(=O)c1cccc(S(=O)(=O)[N]CBr)c1 + [H] | 105.2 |
| C-C | N[C]=O + O=S(=O)(NCBr)c1c[c]ccc1 | 101.0 |
| C-N | [NH2] + O=[C]c1cccc(S(=O)(=O)NCBr)c1 | 99.4 |
| C-H | NC(=O)c1cccc(S(=O)(=O)N[CH]Br)c1 + [H] | 96.2 |
| C-N | [NH]S(=O)(=O)c1cccc(C(N)=O)c1 + [CH2]Br | 90.1 |
| C-S | NC(=O)c1c[c]ccc1 + O=[S](=O)NCBr | 86.1 |
| N-S | NC(=O)c1cccc([S](=O)=O)c1 + [NH]CBr | 74.7 |
| C-Br | [CH2]NS(=O)(=O)c1cccc(C(N)=O)c1 + [Br] | 66.6 |

## CSc1cc(C(=O)O[Si](C)(CC(=O)O)C[Si](C)(C)C)cnn1

| bond | radicals formed | bond dissociation enthalpy (kcal/mol) |
| --- | --- | --- |
| O-Si | CSc1cc(C([O])=O)cnn1 + C[Si](CC(=O)O)C[Si](C)(C)C | 127.1 |
| C-H | CSc1[c]c(C(=O)O[Si](C)(CC(=O)O)C[Si](C)(C)C)cnn1 + [H] | 113.9 |
| C-O | CSc1cc([C]=O)cnn1 + C[Si](C)(C)C[Si](C)([O])CC(=O)O | 113.1 |
| C-H | CSc1cc(C(=O)O[Si](C)(CC(=O)O)C[Si](C)(C)C)[c]nn1 + [H] | 110.1 |
| C-O | CSc1cc(C(=O)O[Si](C)(C[C]=O)C[Si](C)(C)C)cnn1 + [OH] | 110.0 |
| O-H | CSc1cc(C(=O)O[Si](C)(CC([O])=O)C[Si](C)(C)C)cnn1 + [H] | 109.3 |
| C-C | CSc1c[c]cnn1 + C[Si](C)(C)C[Si](C)(CC(=O)O)O[C]=O | 104.6 |
| C-H | [CH2][Si](CC(=O)O)(C[Si](C)(C)C)OC(=O)c1cnnc(SC)c1 + [H] | 101.9 |
| C-H | [CH2][Si](C)(C)C[Si](C)(CC(=O)O)OC(=O)c1cnnc(SC)c1 + [H] | 101.2 |
| C-H | CSc1cc(C(=O)O[Si](C)([CH][Si](C)(C)C)CC(=O)O)cnn1 + [H] | 99.2 |
| C-H | CSc1cc(C(=O)O[Si](C)([CH]C(=O)O)C[Si](C)(C)C)cnn1 + [H] | 98.0 |
| C-Si | CSc1cc(C(=O)O[Si](C)CC(=O)O)cnn1 + [CH2][Si](C)(C)C | 97.0 |
| C-Si | CSc1cc(C(=O)O[Si](CC(=O)O)C[Si](C)(C)C)cnn1 + [CH3] | 95.8 |
| C-H | [CH2]Sc1cc(C(=O)O[Si](C)(CC(=O)O)C[Si](C)(C)C)cnn1 + [H] | 95.3 |
| C-Si | [CH2][Si](C)(CC(=O)O)OC(=O)c1cnnc(SC)c1 + C[Si](C)C | 94.5 |
| C-C | [CH2][Si](C)(C[Si](C)(C)C)OC(=O)c1cnnc(SC)c1 + O=[C]O | 94.0 |
| C-Si | CSc1cc(C(=O)O[Si](C)(CC(=O)O)C[Si](C)C)cnn1 + [CH3] | 93.2 |
| C-Si | CSc1cc(C(=O)O[Si](C)C[Si](C)(C)C)cnn1 + [CH2]C(=O)O | 91.5 |
| C-S | C[S] + C[Si](C)(C)C[Si](C)(CC(=O)O)OC(=O)c1c[c]nnc1 | 86.1 |
| C-S | [CH3] + C[Si](C)(C)C[Si](C)(CC(=O)O)OC(=O)c1cnnc([S])c1 | 75.6 |